# Conformers of C[P@@](C/N=N/c1ncccn1)n1cncn1, calculated (gas phase, atoms numbered as in the SMILES, hydrogens last, from a machine-learned potential, ±0.004 eV)

conformer: shape, relative energy (eV)
1: C1-P2-C3-N4 41°; P2-C3-N4-N5 99°; N4-N5-C6-N7 -135°; C1-P2-N12-C13 -19°, 0.000
2: C1-P2-C3-N4 173°; P2-C3-N4-N5 -104°; N4-N5-C6-N7 129°; C1-P2-N12-C13 154°, 0.002
3: C1-P2-C3-N4 -63°; P2-C3-N4-N5 -105°; N4-N5-C6-N7 132°; C1-P2-N12-C13 132°, 0.023
4: C1-P2-C3-N4 176°; P2-C3-N4-N5 111°; N4-N5-C6-N7 -87°; C1-P2-N12-C13 137°, 0.058